Geometry and vibrations of COC(=O)c1nccc(C(=O)O)n1, C7H6N2O4, computed (gas phase, Å, at the energy minimum):

Harmonic vibrations (cm^-1): 14, 72, 112, 116, 155, 161, 205, 217, 316, 344, 387, 422, 482, 496, 565, 658, 702, 724, 739, 808, 809, 836, 892, 900, 1012, 1019, 1032, 1102, 1165, 1186, 1204, 1219, 1250, 1301, 1335, 1416, 1432, 1481, 1486, 1498, 1506, 1606, 1629, 1800, 1839, 3069, 3152, 3188, 3192, 3235, 3618
Zero-point energy: 84.5 kcal/mol
Entropy at 298.15 K (vibrations below 60 cm^-1 counted as 60): 443.8 J/(mol K)
Rotational constants (GHz): 1.840, 0.466, 0.373

19
COC(=O)c1nccc(C(=O)O)n1
O -1.763 1.271 1.424
C -1.372 0.881 0.216
H -3.181 2.254 2.463
O 2.998 -2.144 -2.368
H 3.090 -1.902 0.238
O -1.953 1.115 -0.810
C 2.178 -1.327 0.263
N 0.366 -0.327 -0.916
C 1.494 -1.032 -0.904
H 2.080 -1.018 2.395
O 1.223 -1.132 -3.267
C -0.085 0.090 0.266
N 0.485 -0.130 1.447
C 1.617 -0.839 1.434
H 0.480 -0.623 -2.896
C -2.987 2.018 1.423
H -2.873 2.924 0.834
C 1.994 -1.499 -2.247
H -3.791 1.418 1.005